## Conformers, calculated (isolated molecules, atoms numbered as in the SMILES, hydrogens last, ±0.1 kcal/mol)

### CC(=O)OCC(=O)/C=C(/O)C(F)F

{"conformer": "1", "shape": "C1-C2-O4-C5 -173°; C2-O4-C5-C6 73°; O4-C5-C6-O7 2°; C5-C6-C8-C9 174°; C8-C9-O10-H20 172°", "delta_e_kcal_per_mol": 0.00}
{"conformer": "2", "shape": "C1-C2-O4-C5 -174°; C2-O4-C5-C6 73°; O4-C5-C6-O7 2°; C5-C6-C8-C9 170°; C8-C9-O10-H20 171°", "delta_e_kcal_per_mol": 0.00}
{"conformer": "3", "shape": "C1-C2-O4-C5 -179°; C2-O4-C5-C6 -70°; O4-C5-C6-O7 161°; C5-C6-C8-C9 170°; C8-C9-O10-H20 172°", "delta_e_kcal_per_mol": 0.66}
{"conformer": "4", "shape": "C1-C2-O4-C5 -180°; C2-O4-C5-C6 -173°; O4-C5-C6-O7 1°; C5-C6-C8-C9 176°; C8-C9-O10-H20 172°", "delta_e_kcal_per_mol": 2.39}
{"conformer": "5", "shape": "C1-C2-O4-C5 172°; C2-O4-C5-C6 -73°; O4-C5-C6-O7 -4°; C5-C6-C8-C9 179°; C8-C9-O10-H20 0°", "delta_e_kcal_per_mol": 3.01}

### CC(=O)OCC(=O)/C=C(\O)C(F)F

{"conformer": "1", "shape": "C1-C2-O4-C5 174°; C2-O4-C5-C6 -73°; O4-C5-C6-O7 -6°; C5-C6-C8-C9 180°; C8-C9-O10-H20 -1°; hydrogen bond O10-H···O7 1.70 Å", "delta_e_kcal_per_mol": 0.00}
{"conformer": "2", "shape": "C1-C2-O4-C5 180°; C2-O4-C5-C6 -73°; O4-C5-C6-O7 165°; C5-C6-C8-C9 -179°; C8-C9-O10-H20 0°; hydrogen bond O10-H···O7 1.68 Å", "delta_e_kcal_per_mol": 0.53}
{"conformer": "3", "shape": "C1-C2-O4-C5 179°; C2-O4-C5-C6 174°; O4-C5-C6-O7 170°; C5-C6-C8-C9 -178°; C8-C9-O10-H20 -1°; hydrogen bond O10-H···O7 1.66 Å", "delta_e_kcal_per_mol": 1.02}
{"conformer": "4", "shape": "C1-C2-O4-C5 174°; C2-O4-C5-C6 -72°; O4-C5-C6-O7 -6°; C5-C6-C8-C9 179°; C8-C9-O10-H20 0°; hydrogen bond O10-H···O7 1.71 Å", "delta_e_kcal_per_mol": 1.51}
{"conformer": "5", "shape": "C1-C2-O4-C5 179°; C2-O4-C5-C6 178°; O4-C5-C6-O7 -3°; C5-C6-C8-C9 -179°; C8-C9-O10-H20 1°; hydrogen bond O10-H···O7 1.69 Å", "delta_e_kcal_per_mol": 2.18}

### CC(=O)OCC(=O)/C=C(/O)CC#N

{"conformer": "1", "shape": "C1-C2-O4-C5 -173°; C2-O4-C5-C6 73°; O4-C5-C6-O7 1°; C5-C6-C8-C9 179°; C8-C9-O10-H20 180°", "delta_e_kcal_per_mol": 0.00}
{"conformer": "2", "shape": "C1-C2-O4-C5 -172°; C2-O4-C5-C6 72°; O4-C5-C6-O7 4°; C5-C6-C8-C9 -180°; C8-C9-O10-H20 -3°", "delta_e_kcal_per_mol": 1.19}
{"conformer": "3", "shape": "C1-C2-O4-C5 178°; C2-O4-C5-C6 72°; O4-C5-C6-O7 -164°; C5-C6-C8-C9 -177°; C8-C9-O10-H20 3°", "delta_e_kcal_per_mol": 2.02}
{"conformer": "4", "shape": "C1-C2-O4-C5 179°; C2-O4-C5-C6 177°; O4-C5-C6-O7 -2°; C5-C6-C8-C9 179°; C8-C9-O10-H20 -180°", "delta_e_kcal_per_mol": 2.37}

### CC(=O)OCC(=O)/C=C(/O)CN

{"conformer": "1", "shape": "C1-C2-O4-C5 -172°; C2-O4-C5-C6 73°; O4-C5-C6-O7 3°; C5-C6-C8-C9 177°; C8-C9-O10-H19 179°; hydrogen bond O10-H···N12 1.83 Å", "delta_e_kcal_per_mol": 0.00}
{"conformer": "2", "shape": "C1-C2-O4-C5 178°; C2-O4-C5-C6 -76°; O4-C5-C6-O7 168°; C5-C6-C8-C9 176°; C8-C9-O10-H19 178°; hydrogen bond O10-H···N12 1.83 Å", "delta_e_kcal_per_mol": 0.68}
{"conformer": "3", "shape": "C1-C2-O4-C5 -179°; C2-O4-C5-C6 -178°; O4-C5-C6-O7 -179°; C5-C6-C8-C9 179°; C8-C9-O10-H19 180°; hydrogen bond O10-H···N12 1.82 Å", "delta_e_kcal_per_mol": 1.34}
{"conformer": "4", "shape": "C1-C2-O4-C5 179°; C2-O4-C5-C6 -173°; O4-C5-C6-O7 3°; C5-C6-C8-C9 -178°; C8-C9-O10-H19 -180°; hydrogen bond O10-H···N12 1.83 Å", "delta_e_kcal_per_mol": 2.32}

### CC(=O)OCC(=O)/C=C(/O)CO

{"conformer": "1", "shape": "C1-C2-O4-C5 -172°; C2-O4-C5-C6 74°; O4-C5-C6-O7 0°; C5-C6-C8-C9 180°; C8-C9-O10-H19 179°; hydrogen bond O10-H···O12 1.86 Å", "delta_e_kcal_per_mol": 0.00}
{"conformer": "2", "shape": "C1-C2-O4-C5 179°; C2-O4-C5-C6 -74°; O4-C5-C6-O7 165°; C5-C6-C8-C9 175°; C8-C9-O10-H19 179°; hydrogen bond O10-H···O12 1.85 Å", "delta_e_kcal_per_mol": 0.58}
{"conformer": "3", "shape": "C1-C2-O4-C5 -179°; C2-O4-C5-C6 -74°; O4-C5-C6-O7 165°; C5-C6-C8-C9 176°; C8-C9-O10-H19 179°; hydrogen bond O10-H···O12 1.85 Å", "delta_e_kcal_per_mol": 0.60}
{"conformer": "4", "shape": "C1-C2-O4-C5 180°; C2-O4-C5-C6 -76°; O4-C5-C6-O7 168°; C5-C6-C8-C9 178°; C8-C9-O10-H19 178°; hydrogen bond O10-H···O12 1.85 Å", "delta_e_kcal_per_mol": 0.63}

### CC(=O)OCC(=O)/C=C(\O)CO

{"conformer": "1", "shape": "C1-C2-O4-C5 -180°; C2-O4-C5-C6 -79°; O4-C5-C6-O7 177°; C5-C6-C8-C9 180°; C8-C9-O10-H19 1°; hydrogen bond O10-H···O7 1.66 Å", "delta_e_kcal_per_mol": 0.00}
{"conformer": "2", "shape": "C1-C2-O4-C5 173°; C2-O4-C5-C6 -73°; O4-C5-C6-O7 -3°; C5-C6-C8-C9 179°; C8-C9-O10-H19 0°; hydrogen bond O10-H···O7 1.67 Å", "delta_e_kcal_per_mol": 0.09}
{"conformer": "3", "shape": "C1-C2-O4-C5 -173°; C2-O4-C5-C6 73°; O4-C5-C6-O7 3°; C5-C6-C8-C9 -178°; C8-C9-O10-H19 -1°; hydrogen bond O10-H···O7 1.67 Å", "delta_e_kcal_per_mol": 0.11}
{"conformer": "4", "shape": "C1-C2-O4-C5 -180°; C2-O4-C5-C6 -74°; O4-C5-C6-O7 166°; C5-C6-C8-C9 180°; C8-C9-O10-H19 1°; hydrogen bond O10-H···O7 1.65 Å", "delta_e_kcal_per_mol": 0.37}
{"conformer": "5", "shape": "C1-C2-O4-C5 -179°; C2-O4-C5-C6 -76°; O4-C5-C6-O7 166°; C5-C6-C8-C9 -179°; C8-C9-O10-H19 0°; hydrogen bond O10-H···O7 1.65 Å", "delta_e_kcal_per_mol": 0.57}